Bond dissociation enthalpy by substituent (computed, isolated molecules, 298.15 K, machine-learned potential, ±1.8 kJ/mol):

substituent: molecule, product, bond dissociation enthalpy (kJ/mol)
bromo: CSCOCBr, [CH2]SC + [O]CBr, 333.8
mercapto: CSCOCS, [CH2]SC + [O]CS, 333.9
phenyl: CSCOCc1ccccc1, [CH2]SC + [O]Cc1ccccc1, 334.5
ethyl: CCCOCSC, CCC[O] + [CH2]SC, 332.7
isopropyl: CSCOCC(C)C, [CH2]SC + CC(C)C[O], 332.2

H: CC(C)(C)CCN, [CH2]CC(C)(C)C + [NH2], 353.1
4-nitrophenyl: CC(C)(C)CC(N)c1ccc([N+](=O)[O-])cc1, CC(C)(C)C[CH]c1ccc([N+](=O)[O-])cc1 + [NH2], 298.2
methoxymethyl: COCC(N)CC(C)(C)C, COC[CH]CC(C)(C)C + [NH2], 358.2
aminomethyl: CC(C)(C)CC(N)CN, CC(C)(C)C[CH]CN + [NH2], 358.1
trifluoromethoxy: CC(C)(C)CC(N)OC(F)(F)F, CC(C)(C)C[CH]OC(F)(F)F + [NH2], 379.7

mercapto: CS(=O)(=O)CC(=O)c1cccc(S)c1, CS(=O)(=O)[CH]C(=O)c1cccc(S)c1 + [H], 413.5
ethyl: CCc1cccc(C(=O)CS(C)(=O)=O)c1, CCc1cccc(C(=O)[CH]S(C)(=O)=O)c1 + [H], 414.7
cyclopropyl: CS(=O)(=O)CC(=O)c1cccc(C2CC2)c1, CS(=O)(=O)[CH]C(=O)c1cccc(C2CC2)c1 + [H], 416.1
methylthio: CSc1cccc(C(=O)CS(C)(=O)=O)c1, CSc1cccc(C(=O)[CH]S(C)(=O)=O)c1 + [H], 415.0
vinyl: C=Cc1cccc(C(=O)CS(C)(=O)=O)c1, C=Cc1cccc(C(=O)[CH]S(C)(=O)=O)c1 + [H], 414.2